Electron affinities of radicals, calculated (isolated molecules, 298.15 K, ±0.02 eV)

{"radical": "Cc1ccc(NC(=O)N[O])cc1", "anion": "Cc1ccc(NC(=O)N[O-])cc1", "electron_affinity_ev": 1.809}
{"radical": "Cc1ccc(NC(=O)[N]O)cc1", "anion": "Cc1ccc(NC(=O)[N-]O)cc1", "electron_affinity_ev": 2.226}
{"radical": "Cc1ccc([N]C(=O)NCN)cc1", "anion": "Cc1ccc([N-]C(=O)NCN)cc1", "electron_affinity_ev": 2.533}
{"radical": "Cc1ccc([N]C(=O)NO)cc1", "anion": "Cc1ccc([N-]C(=O)NO)cc1", "electron_affinity_ev": 2.824}
{"radical": "Cc1ccc(NC(=O)[N]CN)cc1", "anion": "Cc1ccc(NC(=O)[N-]CN)cc1", "electron_affinity_ev": 2.859}
{"radical": "Cc1ccc([N]C(=O)NCl)cc1", "anion": "Cc1ccc([N-]C(=O)NCl)cc1", "electron_affinity_ev": 2.898}
{"radical": "C[Si](C)(C)NC(=O)[N]Cl", "anion": "C[Si](C)(C)NC(=O)[N-]Cl", "electron_affinity_ev": 2.908}
{"radical": "Cc1ccc(NC(=O)[N]Cl)cc1", "anion": "Cc1ccc(NC(=O)[N-]Cl)cc1", "electron_affinity_ev": 2.986}
{"radical": "C[Si](C)(C)NC(=O)[N][SiH3]", "anion": "C[Si](C)(C)NC(=O)[N-][SiH3]", "electron_affinity_ev": 3.251}
{"radical": "C[Si](C)(C)[N]C(=O)NCl", "anion": "C[Si](C)(C)[N-]C(=O)NCl", "electron_affinity_ev": 3.368}
{"radical": "C[Si](C)(C)NC(=O)[N]c1ccc([N+](=O)[O-])cc1", "anion": "C[Si](C)(C)NC(=O)[N-]c1ccc([N+](=O)[O-])cc1", "electron_affinity_ev": 3.378}
{"radical": "C[Si](C)(C)[N]C(=O)Nc1ccc([N+](=O)[O-])cc1", "anion": "C[Si](C)(C)[N-]C(=O)Nc1ccc([N+](=O)[O-])cc1", "electron_affinity_ev": 3.751}